Bond strengths, calculated (gas phase, 298.15 K, machine-learned potential, ±0.5 kcal/mol)

N#CC(F)(F)C1COC1:

{"bond": "C-C", "radicals_formed": "[C]#N + F[C](F)C1COC1", "bond_dissociation_enthalpy_kcal_per_mol": 112.1}
{"bond": "C-F", "radicals_formed": "N#C[C](F)C1COC1 + [F]", "bond_dissociation_enthalpy_kcal_per_mol": 108.3}
{"bond": "C-C", "radicals_formed": "N#C[C](F)F + [CH]1COC1", "bond_dissociation_enthalpy_kcal_per_mol": 93.2}
{"bond": "C-H", "radicals_formed": "N#CC(F)(F)[C]1COC1 + [H]", "bond_dissociation_enthalpy_kcal_per_mol": 103.0}
{"bond": "C-H", "radicals_formed": "N#CC(F)(F)C1[CH]OC1 + [H]", "bond_dissociation_enthalpy_kcal_per_mol": 95.5}

N#CC1(B(O)O)CO1:

{"bond": "C-C", "radicals_formed": "[C]#N + OB(O)[C]1CO1", "bond_dissociation_enthalpy_kcal_per_mol": 109.8}
{"bond": "C-B", "radicals_formed": "N#C[C]1CO1 + O[B]O", "bond_dissociation_enthalpy_kcal_per_mol": 101.7}
{"bond": "B-O", "radicals_formed": "N#CC1([B]O)CO1 + [OH]", "bond_dissociation_enthalpy_kcal_per_mol": 147.1}
{"bond": "O-H", "radicals_formed": "N#CC1(B([O])O)CO1 + [H]", "bond_dissociation_enthalpy_kcal_per_mol": 115.3}
{"bond": "C-H", "radicals_formed": "N#CC1(B(O)O)[CH]O1 + [H]", "bond_dissociation_enthalpy_kcal_per_mol": 104.7}

N#CC1(F)CCCN1:

{"bond": "C-C", "radicals_formed": "[C]#N + F[C]1CCCN1", "bond_dissociation_enthalpy_kcal_per_mol": 113.5}
{"bond": "C-F", "radicals_formed": "N#C[C]1CCCN1 + [F]", "bond_dissociation_enthalpy_kcal_per_mol": 98.7}
{"bond": "C-H", "radicals_formed": "N#CC1(F)[CH]CCN1 + [H]", "bond_dissociation_enthalpy_kcal_per_mol": 98.6}
{"bond": "C-H", "radicals_formed": "N#CC1(F)C[CH]CN1 + [H]", "bond_dissociation_enthalpy_kcal_per_mol": 97.7}
{"bond": "C-H", "radicals_formed": "N#CC1(F)CC[CH]N1 + [H]", "bond_dissociation_enthalpy_kcal_per_mol": 92.6}
{"bond": "N-H", "radicals_formed": "N#CC1(F)CCC[N]1 + [H]", "bond_dissociation_enthalpy_kcal_per_mol": 100.5}

N#CC1(N)CC1(S)CN:

{"bond": "C-C", "radicals_formed": "[C]#N + NCC1(S)C[C]1N", "bond_dissociation_enthalpy_kcal_per_mol": 119.3}
{"bond": "C-N", "radicals_formed": "N#C[C]1CC1(S)CN + [NH2]", "bond_dissociation_enthalpy_kcal_per_mol": 90.0}
{"bond": "C-S", "radicals_formed": "N#CC1(N)C[C]1CN + [SH]", "bond_dissociation_enthalpy_kcal_per_mol": 82.4}
{"bond": "C-C", "radicals_formed": "N#CC1(N)C[C]1S + [CH2]N", "bond_dissociation_enthalpy_kcal_per_mol": 86.5}
{"bond": "C-N", "radicals_formed": "[CH2]C1(S)CC1(N)C#N + [NH2]", "bond_dissociation_enthalpy_kcal_per_mol": 85.8}
{"bond": "N-H", "radicals_formed": "N#CC1([NH])CC1(S)CN + [H]", "bond_dissociation_enthalpy_kcal_per_mol": 96.7}
{"bond": "C-H", "radicals_formed": "N#CC1(N)[CH]C1(S)CN + [H]", "bond_dissociation_enthalpy_kcal_per_mol": 108.6}
{"bond": "S-H", "radicals_formed": "N#CC1(N)CC1([S])CN + [H]", "bond_dissociation_enthalpy_kcal_per_mol": 85.5}
{"bond": "C-H", "radicals_formed": "N#CC1(N)CC1(S)[CH]N + [H]", "bond_dissociation_enthalpy_kcal_per_mol": 91.4}
{"bond": "N-H", "radicals_formed": "N#CC1(N)CC1(S)C[NH] + [H]", "bond_dissociation_enthalpy_kcal_per_mol": 100.6}

N#CC1(NO)CCC1:

{"bond": "C-C", "radicals_formed": "[C]#N + ON[C]1CCC1", "bond_dissociation_enthalpy_kcal_per_mol": 115.7}
{"bond": "C-N", "radicals_formed": "N#C[C]1CCC1 + [NH]O", "bond_dissociation_enthalpy_kcal_per_mol": 62.8}
{"bond": "N-O", "radicals_formed": "N#CC1([NH])CCC1 + [OH]", "bond_dissociation_enthalpy_kcal_per_mol": 63.4}
{"bond": "N-H", "radicals_formed": "N#CC1([N]O)CCC1 + [H]", "bond_dissociation_enthalpy_kcal_per_mol": 83.0}
{"bond": "O-H", "radicals_formed": "N#CC1(N[O])CCC1 + [H]", "bond_dissociation_enthalpy_kcal_per_mol": 78.1}
{"bond": "C-H", "radicals_formed": "N#CC1(NO)[CH]CC1 + [H]", "bond_dissociation_enthalpy_kcal_per_mol": 101.7}
{"bond": "C-H", "radicals_formed": "N#CC1(NO)C[CH]C1 + [H]", "bond_dissociation_enthalpy_kcal_per_mol": 100.7}

N#CC1C(N)C1CCO:

{"bond": "C-C", "radicals_formed": "[C]#N + NC1[CH]C1CCO", "bond_dissociation_enthalpy_kcal_per_mol": 130.8}
{"bond": "C-N", "radicals_formed": "N#CC1[CH]C1CCO + [NH2]", "bond_dissociation_enthalpy_kcal_per_mol": 96.7}
{"bond": "C-C", "radicals_formed": "N#CC1[CH]C1N + [CH2]CO", "bond_dissociation_enthalpy_kcal_per_mol": 100.7}
{"bond": "C-C", "radicals_formed": "[CH2]C1C(N)C1C#N + [CH2]O", "bond_dissociation_enthalpy_kcal_per_mol": 85.2}
{"bond": "C-O", "radicals_formed": "[CH2]CC1C(N)C1C#N + [OH]", "bond_dissociation_enthalpy_kcal_per_mol": 95.3}
{"bond": "C-H", "radicals_formed": "N#C[C]1C(N)C1CCO + [H]", "bond_dissociation_enthalpy_kcal_per_mol": 105.3}
{"bond": "C-H", "radicals_formed": "N#CC1[C](N)C1CCO + [H]", "bond_dissociation_enthalpy_kcal_per_mol": 99.2}
{"bond": "N-H", "radicals_formed": "N#CC1C([NH])C1CCO + [H]", "bond_dissociation_enthalpy_kcal_per_mol": 98.9}
{"bond": "C-H", "radicals_formed": "N#CC1[C](CCO)C1N + [H]", "bond_dissociation_enthalpy_kcal_per_mol": 106.4}
{"bond": "C-H", "radicals_formed": "N#CC1C(N)C1[CH]CO + [H]", "bond_dissociation_enthalpy_kcal_per_mol": 97.7}
{"bond": "C-H", "radicals_formed": "N#CC1C(N)C1C[CH]O + [H]", "bond_dissociation_enthalpy_kcal_per_mol": 93.5}
{"bond": "O-H", "radicals_formed": "N#CC1C(N)C1CC[O] + [H]", "bond_dissociation_enthalpy_kcal_per_mol": 105.3}

N#CC1CC(Br)CN1:

{"bond": "C-C", "radicals_formed": "[C]#N + BrC1C[CH]NC1", "bond_dissociation_enthalpy_kcal_per_mol": 110.3}
{"bond": "C-Br", "radicals_formed": "N#CC1C[CH]CN1 + [Br]", "bond_dissociation_enthalpy_kcal_per_mol": 67.3}
{"bond": "C-H", "radicals_formed": "N#C[C]1CC(Br)CN1 + [H]", "bond_dissociation_enthalpy_kcal_per_mol": 81.1}
{"bond": "C-H", "radicals_formed": "N#CC1[CH]C(Br)CN1 + [H]", "bond_dissociation_enthalpy_kcal_per_mol": 96.2}
{"bond": "C-H", "radicals_formed": "N#CC1C[C](Br)CN1 + [H]", "bond_dissociation_enthalpy_kcal_per_mol": 96.4}
{"bond": "C-H", "radicals_formed": "N#CC1CC(Br)[CH]N1 + [H]", "bond_dissociation_enthalpy_kcal_per_mol": 84.9}
{"bond": "N-H", "radicals_formed": "N#CC1CC(Br)C[N]1 + [H]", "bond_dissociation_enthalpy_kcal_per_mol": 94.0}

N#CC1CCC(S)CS1:

{"bond": "C-C", "radicals_formed": "[C]#N + SC1CC[CH]SC1", "bond_dissociation_enthalpy_kcal_per_mol": 112.1}
{"bond": "C-S", "radicals_formed": "N#CC1CC[CH]CS1 + [SH]", "bond_dissociation_enthalpy_kcal_per_mol": 74.0}
{"bond": "C-H", "radicals_formed": "N#C[C]1CCC(S)CS1 + [H]", "bond_dissociation_enthalpy_kcal_per_mol": 86.6}
{"bond": "C-H", "radicals_formed": "N#CC1[CH]CC(S)CS1 + [H]", "bond_dissociation_enthalpy_kcal_per_mol": 99.0}
{"bond": "C-H", "radicals_formed": "N#CC1C[CH]C(S)CS1 + [H]", "bond_dissociation_enthalpy_kcal_per_mol": 99.1}
{"bond": "C-H", "radicals_formed": "N#CC1CC[C](S)CS1 + [H]", "bond_dissociation_enthalpy_kcal_per_mol": 93.3}
{"bond": "S-H", "radicals_formed": "N#CC1CCC([S])CS1 + [H]", "bond_dissociation_enthalpy_kcal_per_mol": 88.2}
{"bond": "C-H", "radicals_formed": "N#CC1CCC(S)[CH]S1 + [H]", "bond_dissociation_enthalpy_kcal_per_mol": 94.9}